Calculated reaction thermochemistry (gas phase, 298.15 K, ±0.03 eV)

reaction	heat of reaction (eV)
CC(=O)C1CCCCC1N(C)C + methane, C → ethane, CC + CN(C)C1CCCCC1C=O	0.476
CC(=O)OCC(C)(C)CO → CC(=O)OCC(C)(C)C=O + hydrogen, [H][H]	0.903
N#CCC(O)CC(=O)OO + chlorine, ClCl → N#CC(Cl)C(O)CC(=O)OO + hydrogen chloride, Cl	-0.984
COc1cncs1 + nitric acid, O[N+](=O)[O-] → COc1scnc1[N+](=O)[O-] + water, O	-1.028